Computed tautomeric equilibria (isolated molecules, 298.15 K, ±0.03 eV):

tautomer A: tautomer B | ΔH (A to B) (eV) | ΔG (A to B) (eV)
- O=[N+]([O-])c1ncc(F)[nH]1: O=[N+]([O-])c1nc(F)c[nH]1 | -0.175 | -0.171
- O=[N+]([O-])c1ccc(N=C(O)O)cc1: O=C(O)Nc1ccc([N+](=O)[O-])cc1 | -0.798 | -0.794
- COC(CN=C(C)O)(Cc1ccccc1)OC: COC(CNC(C)=O)(Cc1ccccc1)OC | -0.512 | -0.546
- C=C(O)NCC(Cc1ccccc1)(OC)OC: COC(CNC(C)=O)(Cc1ccccc1)OC | -1.129 | -1.161